Relaxed molecules, calculated positions (Å). Atoms in the order of the SMILES, hydrogens last

atom	x (Å)	y (Å)	z (Å)
N1	-1.187	-0.579	1.654
Si2	-1.356	0.781	0.585
C3	0.293	1.227	-0.165
C4	0.890	0.320	-1.248
C5	1.299	-1.065	-0.770
O6	0.203	-1.920	-0.513
H7	-0.654	-0.446	2.500
H8	-2.025	-1.095	1.875
H9	-1.858	1.991	1.279
H10	-2.346	0.377	-0.431
H11	1.012	1.345	0.654
H12	0.158	2.234	-0.573
H13	1.780	0.804	-1.660
H14	0.183	0.198	-2.070
H15	1.941	-0.977	0.114
H16	1.885	-1.553	-1.548
H17	-0.214	-1.640	0.315

SMILES: N[SiH2]CCCO

---

atom	x (Å)	y (Å)	z (Å)
C1	1.309	-1.305	3.189
C2	0.584	-1.600	2.273
C3	-0.282	-1.940	1.146
C4	-0.438	-0.807	0.177
C5	0.451	0.254	-0.092
C6	-0.168	0.976	-1.087
C7	0.266	2.188	-1.820
F8	-0.790	3.029	-2.001
F9	0.716	1.870	-3.063
N10	-1.332	0.346	-1.354
N11	-1.522	-0.739	-0.589
H12	1.941	-1.052	4.004
H13	-1.267	-2.230	1.506
H14	0.134	-2.808	0.630
H15	1.393	0.459	0.382
H16	1.055	2.725	-1.300
H17	-2.048	0.634	-1.996

SMILES: C#CCc1cc(C(F)F)[nH]n1

---

atom	x (Å)	y (Å)	z (Å)
C1	2.535	-1.622	-2.083
C2	1.804	-1.227	-1.035
C3	0.370	-1.461	-0.922
C4	-0.353	-1.057	0.101
C5	-1.049	-0.616	1.117
C6	-1.653	0.740	1.191
C7	-1.285	1.785	0.185
C8	-0.781	1.906	1.596
H9	2.084	-2.151	-2.912
H10	3.596	-1.427	-2.132
H11	2.275	-0.699	-0.213
H12	-0.116	-1.996	-1.732
H13	-1.177	-1.262	1.980
H14	-2.666	0.762	1.568
H15	-2.056	2.467	-0.137
H16	-0.575	1.501	-0.577
H17	0.261	1.691	1.772
H18	-1.213	2.664	2.232

SMILES: C=CC=C=CC1CC1

---

atom	x (Å)	y (Å)	z (Å)
C1	3.126	0.248	1.076
P2	1.739	1.453	1.097
C3	1.614	1.750	2.900
C4	0.295	0.302	0.812
C5	0.387	-0.974	1.616
O6	0.273	-1.114	2.812
N7	0.667	-1.996	0.729
C8	0.670	-1.613	-0.604
O9	0.931	-2.351	-1.525
C10	0.259	-0.166	-0.655
Si11	-1.461	-0.010	-1.456
C12	-1.972	1.779	-1.320
C13	-2.622	-1.108	-0.494
C14	-1.346	-0.538	-3.234
H15	3.017	-0.531	1.831
H16	3.215	-0.211	0.091
H17	4.049	0.794	1.270
H18	0.730	2.349	3.109
H19	2.488	2.326	3.206
H20	1.562	0.825	3.473
H21	-0.592	0.852	1.132
H22	0.840	-2.943	1.025
H23	0.963	0.373	-1.294
H24	-2.102	2.095	-0.284
H25	-2.921	1.941	-1.834
H26	-1.230	2.434	-1.779
H27	-2.334	-2.157	-0.583
H28	-3.641	-1.014	-0.872
H29	-2.640	-0.853	0.567
H30	-0.684	0.122	-3.795
H31	-0.951	-1.550	-3.308
H32	-2.328	-0.512	-3.710

SMILES: CP(C)[C@@H]1C(=O)NC(=O)[C@H]1[Si](C)(C)C

---

atom	x (Å)	y (Å)	z (Å)
C1	-2.541	-0.333	0.121
N2	-1.835	0.721	0.130
C3	-0.830	0.808	-0.924
N4	0.491	0.740	-0.356
C5	1.004	-0.472	0.017
C6	2.263	-0.417	0.844
O7	0.475	-1.521	-0.299
H8	-3.290	-0.467	0.893
H9	-2.422	-1.121	-0.626
H10	-0.921	-0.003	-1.649
H11	-0.941	1.766	-1.426
H12	0.852	1.561	0.096
H13	2.901	-1.250	0.565
H14	2.802	0.520	0.723
H15	1.990	-0.534	1.891

SMILES: C=NCNC(C)=O

---

atom	x (Å)	y (Å)	z (Å)
O1	0.662	1.058	-1.571
C2	0.128	1.210	-0.501
O3	-0.259	2.413	-0.037
C4	-0.181	0.121	0.450
C5	0.782	-1.051	0.485
C6	-0.535	-1.202	-0.170
Br7	-1.888	-2.252	0.662
H8	-0.025	3.054	-0.719
H9	-0.677	0.399	1.365
H10	1.643	-0.985	-0.164
H11	0.927	-1.519	1.446
H12	-0.579	-1.246	-1.247

SMILES: O=C(O)[C@@H]1C[C@H]1Br

---

atom	x (Å)	y (Å)	z (Å)
C1	2.654	2.830	-0.437
C2	1.404	2.582	-0.050
C3	0.532	1.443	-0.491
C4	1.161	0.562	-1.576
C5	2.237	-0.293	-1.073
N6	3.066	-0.983	-0.656
C7	0.103	0.635	0.741
C8	-0.753	-0.599	0.461
C9	-1.164	-1.258	1.737
C10	-0.914	-2.534	2.028
S11	-2.223	-0.105	-0.499
C12	-2.904	-1.733	-0.850
H13	3.185	2.201	-1.139
H14	3.194	3.678	-0.042
H15	0.944	3.246	0.675
H16	-0.367	1.869	-0.945
H17	0.391	-0.080	-2.005
H18	1.554	1.181	-2.382
H19	0.995	0.301	1.276
H20	-0.443	1.298	1.417
H21	-0.190	-1.316	-0.143
H22	-1.702	-0.631	2.440
H23	-1.224	-2.967	2.968
H24	-0.379	-3.172	1.336
H25	-2.208	-2.320	-1.448
H26	-3.817	-1.577	-1.417
H27	-3.135	-2.262	0.072

SMILES: C=C[C@@H](CC#N)C[C@@H](C=C)SC

---

atom	x (Å)	y (Å)	z (Å)
C1	-3.143	-0.671	1.560
C2	-2.103	0.148	1.731
C3	-2.187	1.619	1.456
C4	-0.781	-0.360	2.253
C5	0.363	-0.037	1.303
O6	1.003	0.998	1.437
N7	0.614	-0.918	0.297
C8	-0.104	-2.164	0.097
C9	1.750	-0.674	-0.574
P10	1.222	-0.148	-2.274
C11	0.624	1.539	-1.876
C12	2.892	0.255	-2.921
H13	-4.093	-0.298	1.203
H14	-3.078	-1.726	1.788
H15	-2.023	2.182	2.376
H16	-3.160	1.886	1.050
H17	-1.408	1.937	0.763
H18	-0.844	-1.424	2.472
H19	-0.533	0.169	3.174
H20	-1.142	-2.064	0.390
H21	-0.081	-2.401	-0.965
H22	0.357	-2.987	0.649
H23	2.367	0.096	-0.114
H24	2.335	-1.594	-0.664
H25	-0.321	1.468	-1.339
H26	1.334	2.094	-1.262
H27	0.441	2.077	-2.807
H28	2.793	0.751	-3.886
H29	3.445	0.907	-2.243
H30	3.460	-0.663	-3.077

SMILES: C=C(C)CC(=O)N(C)CP(C)C